Conformers, computed (gas phase, atoms numbered as in the SMILES, hydrogens last, from a machine-learned potential, ±0.4 kJ/mol):

c1ccc(O[C@@H]2C[C@H]3CCSC[C@@H]3CN2)cc1:

conformer: shape | ΔE (kJ/mol)
- 1: C3-C4-O5-C6 17°; C4-O5-C6-C7 -175°; O5 on C6 axial; C9 on C8 equatorial; C12 on C13 equatorial; C7 on C8 equatorial; C14 on C13 equatorial | 0.00
- 2: C3-C4-O5-C6 -2°; C4-O5-C6-C7 -77°; O5 on C6 axial; C9 on C8 equatorial; C12 on C13 equatorial; C7 on C8 equatorial; C14 on C13 equatorial | 4.05
- 3: C3-C4-O5-C6 168°; C4-O5-C6-C7 -161°; O5 on C6 axial; C9 on C8 equatorial; C12 on C13 equatorial; C7 on C8 equatorial; C14 on C13 equatorial | 11.71
- 4: C3-C4-O5-C6 132°; C4-O5-C6-C7 -110°; O5 on C6 axial; C9 on C8 equatorial; C12 on C13 equatorial; C7 on C8 equatorial; C14 on C13 equatorial | 12.38
- 5: C3-C4-O5-C6 -4°; C4-O5-C6-C7 -77°; O5 on C6 axial; C9 on C8 equatorial; C12 on C13 equatorial; C7 on C8 equatorial; C14 on C13 equatorial | 20.84

c1ccc(O[C@@H]2C[C@H]3CCSC[C@H]3CN2)cc1:

- 1: C3-C4-O5-C6 -157°; C4-O5-C6-C7 -179°; O5 on C6 axial; C9 on C8 equatorial; C12 on C13 axial; C7 on C8 axial; C14 on C13 equatorial | 0.00
- 2: C3-C4-O5-C6 175°; C4-O5-C6-C7 -75°; O5 on C6 axial; C9 on C8 equatorial; C12 on C13 axial; C7 on C8 axial; C14 on C13 equatorial | 3.92
- 3: C3-C4-O5-C6 -68°; C4-O5-C6-C7 -71°; O5 on C6 axial; C9 on C8 equatorial; C12 on C13 axial; C7 on C8 axial; C14 on C13 equatorial | 8.30
- 4: C3-C4-O5-C6 -179°; C4-O5-C6-C7 -164°; O5 on C6 equatorial; C9 on C8 axial; C12 on C13 equatorial; C7 on C8 equatorial; C14 on C13 axial | 15.49
- 5: C3-C4-O5-C6 -177°; C4-O5-C6-C7 -83°; O5 on C6 equatorial; C9 on C8 axial; C12 on C13 equatorial; C7 on C8 equatorial; C14 on C13 axial | 18.74

c1ccc(O[C@@H]2CC[C@@H]3CCC[C@H]3O2)cc1:

- 1: C3-C4-O5-C6 -10°; C4-O5-C6-C7 -166°; O5 on C6 axial; C10 on C9 equatorial; C12 on C13 equatorial | 0.00
- 2: C3-C4-O5-C6 -177°; C4-O5-C6-C7 -82°; O5 on C6 axial; C10 on C9 equatorial; C12 on C13 equatorial | 13.42
- 3: C3-C4-O5-C6 -17°; C4-O5-C6-C7 -162° | 28.50

c1ccc(O[C@@H]2CC[C@H]3CCC[C@H]3O2)cc1:

- 1: C3-C4-O5-C6 172°; C4-O5-C6-C7 -168°; O5 on C6 axial; C10 on C9 axial; C12 on C13 equatorial | 0.00
- 2: C3-C4-O5-C6 -9°; C4-O5-C6-C7 -168°; O5 on C6 axial; C10 on C9 axial; C12 on C13 equatorial | 0.13
- 3: C3-C4-O5-C6 169°; C4-O5-C6-C7 -165° | 6.86

c1ccc(O[C@@H]2CC[C@@H]3CCCC[C@@H]3S[C@@H]3CCC[C@@H]23)cc1:

- 1: C3-C4-O5-C6 177°; C4-O5-C6-C7 -77°; C8 on C9 equatorial; S15 on C14 axial | 0.00
- 2: C3-C4-O5-C6 174°; C4-O5-C6-C7 -75°; C8 on C9 equatorial; S15 on C14 axial | 0.03
- 3: C3-C4-O5-C6 -1°; C4-O5-C6-C7 -79°; C8 on C9 equatorial; S15 on C14 axial | 0.13

c1ccc(O[C@@H]2CC[C@@H]3CCCC[C@@H]3S[C@H]3CCC[C@H]32)cc1:

- 1: C3-C4-O5-C6 178°; C4-O5-C6-C7 -75°; C8 on C9 axial; S15 on C14 equatorial | 0.00
- 2: C3-C4-O5-C6 -1°; C4-O5-C6-C7 -77°; C8 on C9 axial; S15 on C14 equatorial | 2.84
- 3: C3-C4-O5-C6 -129°; C4-O5-C6-C7 -164°; C8 on C9 axial; S15 on C14 equatorial | 11.18
- 4: C3-C4-O5-C6 -17°; C4-O5-C6-C7 69°; C8 on C9 axial; S15 on C14 equatorial | 13.55
- 5: C3-C4-O5-C6 165°; C4-O5-C6-C7 69°; C8 on C9 axial; S15 on C14 equatorial | 16.58